# Geometry (computed, gas phase, Å, at the energy minimum)

## CN(C)c1ncc(Cl)cc1S(C)(=O)=O, C8H11ClN2O2S

Rotational constants (GHz): 0.747, 0.437, 0.308

25
CN(C)c1ncc(Cl)cc1S(C)(=O)=O
C 1.7618 -0.1486 1.9227
N 0.9158 0.4864 0.9179
C 0.6036 1.8645 1.3170
C -0.2197 -0.2629 0.5726
N -0.6681 -1.1619 1.4488
C -1.7527 -1.8791 1.1571
C -2.4561 -1.7251 -0.0267
Cl -3.8745 -2.6591 -0.3205
C -1.9749 -0.8439 -0.9830
C -0.8360 -0.1103 -0.6879
S -0.1754 0.8696 -2.0210
C 1.4293 0.1846 -2.2643
O -0.9724 0.5652 -3.1735
O -0.0281 2.2341 -1.6116
H 2.6851 0.4248 1.9848
H 1.9933 -1.1677 1.6246
H 1.2909 -0.1765 2.9084
H -0.0714 2.3224 0.6046
H 0.1570 1.8802 2.3178
H 1.5269 2.4401 1.3342
H -2.0772 -2.6008 1.8949
H -2.4438 -0.7438 -1.9509
H 1.8792 0.7770 -3.0584
H 1.3228 -0.8517 -2.5717
H 1.9847 0.2825 -1.3360

## CN(C)c1ncc(/N=N/[C@@]2(CCO)CCC[C@@](C)(NO)C2)nn1, C14H25N7O2

Rotational constants (GHz): 0.547, 0.107, 0.105

48
CN(C)c1ncc(/N=N/[C@@]2(CCO)CCC[C@@](C)(NO)C2)nn1
C -1.5343 5.0006 -4.5926
N -0.9342 4.7787 -3.2924
C -0.5956 5.9584 -2.5176
C -1.0456 3.5838 -2.6734
N -1.5035 2.5302 -3.3861
C -1.4895 1.3810 -2.7466
C -1.0156 1.2897 -1.4388
N -1.0081 0.0223 -0.7951
N -0.1687 -0.0332 0.1200
C -0.1735 -1.2760 0.9155
C -0.6779 -0.8093 2.2971
C -0.0239 0.4494 2.8658
O -0.5656 1.6513 2.3604
C -1.0597 -2.3771 0.3436
C -0.8160 -3.7126 1.0384
C 0.6371 -4.1491 0.8938
C 1.6137 -3.1170 1.4585
C 1.6426 -3.1680 2.9822
N 2.9405 -3.5625 0.9951
O 3.9174 -2.5675 1.3599
C 1.2985 -1.7216 0.8905
N -0.6692 2.3770 -0.7609
N -0.6962 3.5471 -1.3643
H -2.5379 5.4239 -4.4970
H -1.5995 4.0631 -5.1305
H -0.9135 5.6987 -5.1502
H -1.4523 6.3233 -1.9462
H 0.2047 5.7332 -1.8222
H -0.2742 6.7330 -3.2094
H -1.8605 0.5031 -3.2605
H -0.5570 -1.6238 3.0084
H -1.7495 -0.6116 2.2141
H -0.2104 0.4757 3.9389
H 1.0609 0.4182 2.7277
H -0.3224 1.7422 1.4303
H -0.8368 -2.4838 -0.7213
H -2.1076 -2.0846 0.4129
H -1.0876 -3.6481 2.0941
H -1.4664 -4.4713 0.6021
H 0.8520 -4.2870 -0.1722
H 0.8122 -5.1094 1.3807
H 2.1061 -4.1042 3.2925
H 0.6442 -3.1315 3.4093
H 2.2209 -2.3403 3.3890
H 2.9349 -3.5062 -0.0200
H 4.5462 -3.0771 1.8740
H 1.5901 -1.7356 -0.1661
H 1.9307 -0.9756 1.3687

## CN(C)c1ncc2cnnnc2n1, C7H8N6

Rotational constants (GHz): 2.228, 0.527, 0.428

21
CN(C)c1ncc2cnnnc2n1
C -2.0825 -1.2701 -1.4053
N -0.7973 -1.4999 -0.7725
C -0.4172 -2.8852 -0.5783
C -0.1413 -0.4748 -0.1987
N 1.0467 -0.7933 0.4321
C 1.7085 0.1931 0.9619
C 1.2449 1.5307 0.9042
C 1.8605 2.6677 1.4349
N 1.3338 3.8662 1.3258
N 0.1422 3.9990 0.6687
N -0.4919 3.0021 0.1543
C 0.0297 1.7347 0.2507
N -0.6780 0.7401 -0.2966
H -2.1025 -0.2850 -1.8561
H -2.2270 -2.0327 -2.1673
H -2.8954 -1.3357 -0.6790
H -1.1290 -3.3833 0.0836
H 0.5726 -2.9388 -0.1454
H -0.4244 -3.3958 -1.5403
H 2.6431 -0.0451 1.4594
H 2.8047 2.6062 1.9639